**Enthalpies of homolysis (computed, isolated molecules, 298.15 K, some bonds left out, ±1.9 kJ/mol)**

**CC(OO)P(C)C**

bond: radicals formed | enthalpy of homolysis (kJ/mol)
O-O: CC([O])P(C)C + [OH] | 148
C-O: C[CH]P(C)C + [O]O | 275
C-P: C[P]C(C)OO + [CH3] | 314
O-H: CC(O[O])P(C)C + [H] | 357
C-H: [CH2]P(C)C(C)OO + [H] | 410
C-H: [CH2]C(OO)P(C)C + [H] | 422

**CC(OO)S(C)(=O)=O**

O-O: CC([O])S(C)(=O)=O + [OH] | 201
C-S: CC(OO)[S](=O)=O + [CH3] | 294
C-O: C[CH]S(C)(=O)=O + [O]O | 300
O-H: CC(O[O])S(C)(=O)=O + [H] | 379
C-H: [CH2]C(OO)S(C)(=O)=O + [H] | 427
C-H: [CH2]S(=O)(=O)C(C)OO + [H] | 438

**CC(OO)[Si](C)(C)C**

O-O: CC([O])[Si](C)(C)C + [OH] | 146
C-O: C[CH][Si](C)(C)C + [O]O | 277
O-H: CC(O[O])[Si](C)(C)C + [H] | 356
C-Si: CC(OO)[Si](C)C + [CH3] | 388
C-H: [CH2]C(OO)[Si](C)(C)C + [H] | 415
C-H: [CH2][Si](C)(C)C(C)OO + [H] | 423

**CC(OO)c1ccc(C#N)cc1**

O-O: CC([O])c1ccc(C#N)cc1 + [OH] | 191
C-O: C[CH]c1ccc(C#N)cc1 + [O]O | 244
O-H: CC(O[O])c1ccc(C#N)cc1 + [H] | 364
C-H: [CH2]C(OO)c1ccc(C#N)cc1 + [H] | 433
C-H: CC(OO)c1[c]cc(C#N)cc1 + [H] | 475
C-H: CC(OO)c1c[c]c(C#N)cc1 + [H] | 479
C-C: CC(OO)c1cc[c]cc1 + [C]#N | 559

**CC(OO)c1ccc(C(F)(F)F)cc1**

O-O: CC([O])c1ccc(C(F)(F)F)cc1 + [OH] | 192
C-O: C[CH]c1ccc(C(F)(F)F)cc1 + [O]O | 248
O-H: CC(O[O])c1ccc(C(F)(F)F)cc1 + [H] | 364
C-H: [CH2]C(OO)c1ccc(C(F)(F)F)cc1 + [H] | 432
C-C: CC(OO)c1cc[c]cc1 + F[C](F)F | 463
C-H: CC(OO)c1[c]cc(C(F)(F)F)cc1 + [H] | 475
C-H: CC(OO)c1c[c]c(C(F)(F)F)cc1 + [H] | 478
C-F: CC(OO)c1ccc([C](F)F)cc1 + [F] | 499